## Reaction enthalpies from bond strengths (calculated, isolated molecules, 298.15 K, bond dissociation enthalpies in kJ/mol, from a machine-learned potential, ±2 kJ/mol)

COc1cc2cccc(N)c2[nH]1 + water (O) -> COc1cc2cccc(O)c2[nH]1 + ammonia (N)
Broken: C-N in COc1cc2cccc(N)c2[nH]1 433.4, O-H in water (O) 496.4
Formed: C-O in COc1cc2cccc(O)c2[nH]1 468.2, N-H in ammonia (N) 448.6
ΔH = 929.8 - 916.8 = 13.0 kJ/mol

COC(=O)CC(=O)OCCN + chloromethane (CCl) -> methyl acetate (COC(C)=O) + NCCOC(=O)CCl
Broken: C-C in COC(=O)CC(=O)OCCN 372.3, C-Cl in chloromethane (CCl) 349.7
Formed: C-C in methyl acetate (COC(C)=O) 395.3, C-Cl in NCCOC(=O)CCl 319.5
ΔH = 722.0 - 714.8 = 7.2 kJ/mol